Bond lengths and angles (computed, isolated molecules, atoms numbered as in the SMILES, hydrogens last)

C=C(CO/C=C/COC)CC(=O)O

bond,length (Å)
C1=C2,1.331
C2-C3,1.498
C3-O4,1.414
O4-C5,1.352
C5=C6,1.336
C6-C7,1.495
C7-O8,1.419
O8-C9,1.409
C2-C10,1.501
C10-C11,1.509
C11=O12,1.202
C11-O13,1.349

angle,value (degrees)
C1-C2-C3,123.1
C1-C2-C10,121.5
C3-C2-C10,115.4
C2-C3-O4,110.0
C3-O4-C5,115.7
O4-C5-C6,128.2
C5-C6-C7,121.0
C6-C7-O8,113.2
C7-O8-C9,112.5
C2-C10-C11,114.4
C10-C11-O12,126.7
C10-C11-O13,110.7
O12-C11-O13,122.6

C=C(CO/C=C\COC)CC(=O)O

bond,length (Å)
C1=C2,1.332
C2-C3,1.499
C3-O4,1.430
O4-C5,1.356
C5=C6,1.334
C6-C7,1.490
C7-O8,1.434
O8-C9,1.421
C2-C10,1.508
C10-C11,1.514
C11=O12,1.207
C11-O13,1.334

angle,value (degrees)
C1-C2-C3,120.7
C1-C2-C10,122.1
C3-C2-C10,117.1
C2-C3-O4,107.6
C3-O4-C5,115.4
O4-C5-C6,121.8
C5-C6-C7,123.2
C6-C7-O8,108.8
C7-O8-C9,110.7
C2-C10-C11,111.6
C10-C11-O12,123.8
C10-C11-O13,112.0
O12-C11-O13,124.1

C=C(CO/C=C/COC)c1ccc(Cl)cc1

bond,length (Å)
C1=C2,1.337
C2-C3,1.511
C3-O4,1.418
O4-C5,1.355
C5=C6,1.335
C6-C7,1.495
C7-O8,1.419
O8-C9,1.411
C2-C10,1.477
C10:C11,1.397
C11:C12,1.389
C12:C13,1.388
C13-Cl14,1.731
C13:C15,1.388
C15:C16,1.388
C16:C10,1.398

angle,value (degrees)
C1-C2-C3,119.3
C1-C2-C10,122.2
C3-C2-C10,118.4
C2-C3-O4,114.4
C3-O4-C5,117.1
O4-C5-C6,128.6
C5-C6-C7,120.7
C6-C7-O8,112.9
C7-O8-C9,112.4
C2-C10-C11,121.3
C2-C10-C16,120.3
C11-C10-C16,118.3
C10-C11-C12,121.0
C11-C12-C13,119.3

C=C(CO/C=C\COC)c1ccc(Cl)cc1

bond,length (Å)
C1=C2,1.339
C2-C3,1.505
C3-O4,1.422
O4-C5,1.365
C5=C6,1.332
C6-C7,1.497
C7-O8,1.417
O8-C9,1.412
C2-C10,1.478
C10:C11,1.398
C11:C12,1.387
C12:C13,1.389
C13-Cl14,1.729
C13:C15,1.387
C15:C16,1.389
C16:C10,1.398

angle,value (degrees)
C1-C2-C3,119.4
C1-C2-C10,122.8
C3-C2-C10,117.8
C2-C3-O4,112.7
C3-O4-C5,113.6
O4-C5-C6,122.2
C5-C6-C7,124.8
C6-C7-O8,112.1
C7-O8-C9,112.0
C2-C10-C11,120.9
C2-C10-C16,121.1
C11-C10-C16,118.1
C10-C11-C12,121.4
C11-C12-C13,119.2

C=C(CO/C=C\COC)c1ccc(N)cc1

bond,length (Å)
C1=C2,1.338
C2-C3,1.500
C3-O4,1.422
O4-C5,1.358
C5=C6,1.334
C6-C7,1.498
C7-O8,1.420
O8-C9,1.412
C2-C10,1.478
C10:C11,1.397
C11:C12,1.387
C12:C13,1.396
C13-N14,1.395
C13:C15,1.396
C15:C16,1.387
C16:C10,1.397

angle,value (degrees)
C1-C2-C3,120.1
C1-C2-C10,122.9
C3-C2-C10,117.0
C2-C3-O4,108.0
C3-O4-C5,115.8
O4-C5-C6,121.7
C5-C6-C7,123.7
C6-C7-O8,112.7
C7-O8-C9,111.8
C2-C10-C11,121.5
C2-C10-C16,120.9
C11-C10-C16,117.5
C10-C11-C12,121.5
C11-C12-C13,120.5

C=C(CO/C=C/COC)c1ccncc1

bond,length (Å)
C1=C2,1.337
C2-C3,1.500
C3-O4,1.425
O4-C5,1.355
C5=C6,1.336
C6-C7,1.496
C7-O8,1.417
O8-C9,1.410
C2-C10,1.479
C10:C11,1.395
C11:C12,1.390
C12:N13,1.334
N13:C14,1.336
C14:C15,1.387
C15:C10,1.396

angle,value (degrees)
C1-C2-C3,119.6
C1-C2-C10,122.3
C3-C2-C10,118.1
C2-C3-O4,108.7
C3-O4-C5,115.5
O4-C5-C6,128.1
C5-C6-C7,121.0
C6-C7-O8,113.1
C7-O8-C9,112.5
C2-C10-C11,121.6
C2-C10-C15,121.6
C11-C10-C15,116.8
C10-C11-C12,119.3
C11-C12-N13,124.1